Computed heats of reaction (gas phase, 298.15 K, machine-learned potential, ±2 kJ/mol)

reaction: ΔH (kJ/mol)
- C=NOC(=O)CCF + C → C=NOC(C)=O + CCF: 5
- C=NOC(=O)CCF + ClCl → C=NOC(=O)C(Cl)CF + Cl: -100
- C=NOC(=O)CCF + C → C=NOC=O + CCCF: 29
- C=NOC(=O)CCF + ClCl → C=NOC(=O)CC(F)Cl + Cl: -125
- C=NOC(=O)CCF + [H][H] → CNOC(=O)CCF: -92